Computed molecules in contact (gas phase, best geometry found, against the relaxed molecules far apart, from a machine-learned potential, ±0.4 kJ/mol)

pair: energy gained on contact (kJ/mol); closest contact
c1cc[nH+]cc1 with S: 43; H···S 2.29 Å
O/C=C/CF with CC(N)=O: 54; H···O 1.75 Å

15
c1cc[nH+]cc1 and S, energy gained on contact 43 kJ/mol
C 1.572 -0.048 -1.766
C 1.603 0.999 -0.850
C 0.681 1.014 0.175
N -0.222 0.026 0.270
C -0.278 -0.997 -0.595
C 0.623 -1.057 -1.638
H 2.286 -0.078 -2.576
H 2.329 1.793 -0.925
H 0.630 1.784 0.929
H -0.900 0.066 1.045
H -1.045 -1.735 -0.420
H 0.577 -1.880 -2.333
S -2.231 0.512 2.850
H -3.442 0.263 2.338
H -2.185 -0.660 3.494

19
O/C=C/CF and CC(N)=O, energy gained on contact 54 kJ/mol
O -2.330 0.036 0.755
C -1.474 0.697 1.540
C -0.215 0.340 1.835
C 0.652 1.222 2.645
F 1.607 1.850 1.820
H -1.835 -0.623 0.223
H -1.903 1.604 1.949
H 0.191 -0.591 1.459
H 0.077 2.014 3.123
H 1.220 0.679 3.397
C 0.551 -1.536 -2.897
C 0.041 -0.879 -1.643
N 0.573 0.318 -1.331
O -0.813 -1.426 -0.951
H 1.140 -2.406 -2.613
H -0.300 -1.885 -3.475
H 1.162 -0.874 -3.506
H 1.312 0.710 -1.881
H 0.344 0.751 -0.450